## Conformers (computed, gas phase, atoms numbered as in the SMILES, hydrogens last, from a machine-learned potential, ±0.1 kcal/mol)

### C=C[C@H]1C[C@@H](OC(C)=O)CCC1=O

{"conformer": "1", "shape": "C1-C2-C3-C4 109°; C4-C5-O6-C7 -82°; C5-O6-C7-C8 179°", "relative_energy_kcal_per_mol": 0.00}
{"conformer": "2", "shape": "C1-C2-C3-C4 5°; C4-C5-O6-C7 -158°; C5-O6-C7-C8 -179°", "relative_energy_kcal_per_mol": 0.19}
{"conformer": "3", "shape": "C1-C2-C3-C4 6°; C4-C5-O6-C7 -158°; C5-O6-C7-C8 178°", "relative_energy_kcal_per_mol": 0.23}
{"conformer": "4", "shape": "C1-C2-C3-C4 6°; C4-C5-O6-C7 -82°; C5-O6-C7-C8 179°", "relative_energy_kcal_per_mol": 0.25}
{"conformer": "5", "shape": "C1-C2-C3-C4 -112°; C4-C5-O6-C7 -81°; C5-O6-C7-C8 179°", "relative_energy_kcal_per_mol": 2.37}

### CS(=O)(=O)CC(=O)CN

{"conformer": "1", "shape": "C1-S2-C5-C6 71°; S2-C5-C6-O7 -87°; C5-C6-C8-N9 -8°; C6-C8-N9-H17 166°; hydrogen bond N9-H···O4 2.28 Å", "relative_energy_kcal_per_mol": 0.00}
{"conformer": "2", "shape": "C1-S2-C5-C6 -70°; S2-C5-C6-O7 83°; C5-C6-C8-N9 175°; C6-C8-N9-H17 49°", "relative_energy_kcal_per_mol": 0.33}
{"conformer": "3", "shape": "C1-S2-C5-C6 -70°; S2-C5-C6-O7 83°; C5-C6-C8-N9 -52°; C6-C8-N9-H17 158°", "relative_energy_kcal_per_mol": 1.39}
{"conformer": "4", "shape": "C1-S2-C5-C6 -173°; S2-C5-C6-O7 112°; C5-C6-C8-N9 -31°; C6-C8-N9-H17 -152°; hydrogen bond N9-H···O3 2.19 Å", "relative_energy_kcal_per_mol": 2.82}

### CC(=O)ONC[Si](C)(C)C

{"conformer": "1", "shape": "C1-C2-O4-N5 177°; C2-O4-N5-C6 -93°; O4-N5-C6-Si7 178°; N5-C6-Si7-C8 -173°; hydrogen bond N5-H···O3 2.06 Å", "relative_energy_kcal_per_mol": 0.00}
{"conformer": "2", "shape": "C1-C2-O4-N5 -176°; C2-O4-N5-C6 90°; O4-N5-C6-Si7 59°; N5-C6-Si7-C8 41°; hydrogen bond N5-H···O3 2.10 Å", "relative_energy_kcal_per_mol": 1.19}
{"conformer": "3", "shape": "C1-C2-O4-N5 -176°; C2-O4-N5-C6 -116°; O4-N5-C6-Si7 67°; N5-C6-Si7-C8 175°; hydrogen bond N5-H···O3 2.02 Å", "relative_energy_kcal_per_mol": 2.19}
{"conformer": "4", "shape": "C1-C2-O4-N5 178°; C2-O4-N5-C6 86°; O4-N5-C6-Si7 178°; N5-C6-Si7-C8 -170°", "relative_energy_kcal_per_mol": 2.46}
{"conformer": "5", "shape": "C1-C2-O4-N5 -1°; C2-O4-N5-C6 -113°; O4-N5-C6-Si7 -177°; N5-C6-Si7-C8 53°", "relative_energy_kcal_per_mol": 4.27}

### C[C@H](Br)CCBr

{"conformer": "1", "shape": "C1-C2-C4-C5 -177°; C2-C4-C5-Br6 63°", "relative_energy_kcal_per_mol": 0.00}
{"conformer": "2", "shape": "C1-C2-C4-C5 -176°; C2-C4-C5-Br6 177°", "relative_energy_kcal_per_mol": 0.94}
{"conformer": "3", "shape": "C1-C2-C4-C5 -59°; C2-C4-C5-Br6 -60°", "relative_energy_kcal_per_mol": 1.12}
{"conformer": "4", "shape": "C1-C2-C4-C5 58°; C2-C4-C5-Br6 179°", "relative_energy_kcal_per_mol": 1.76}
{"conformer": "5", "shape": "C1-C2-C4-C5 -65°; C2-C4-C5-Br6 -177°", "relative_energy_kcal_per_mol": 2.15}